## Calculated bond dissociation enthalpy by substituent (gas phase, 298.15 K, from a machine-learned potential, ±0.5 kcal/mol)

| substituent | molecule | product | bond dissociation enthalpy (kcal/mol) |
| --- | --- | --- | --- |
| tert-butyl | COC(=O)CSCC(C)(C)C | COC(=O)C[S] + [CH2]C(C)(C)C | 75.9 |
| bromo | COC(=O)CSCBr | COC(=O)C[S] + [CH2]Br | 74.3 |
| ethyl | CCCSCC(=O)OC | [CH2]CC + COC(=O)C[S] | 75.3 |
| acetoxy | COC(=O)CSCOC(C)=O | COC(=O)C[S] + [CH2]OC(C)=O | 74.4 |
| dimethylamino | COC(=O)CSCN(C)C | COC(=O)C[S] + [CH2]N(C)C | 69.0 |
| mercapto | COC(=O)CSCS | COC(=O)C[S] + [CH2]S | 69.6 |
| acetamido | COC(=O)CSCNC(C)=O | COC(=O)C[S] + [CH2]NC(C)=O | 70.3 |
| carbamoyl | COC(=O)CSCC(N)=O | COC(=O)C[S] + [CH2]C(N)=O | 73.6 |
| aminomethyl | COC(=O)CSCCN | COC(=O)C[S] + [CH2]CN | 75.7 |
| methylthio | COC(=O)CSCSC | COC(=O)C[S] + [CH2]SC | 69.2 |
| methyl | CCSCC(=O)OC | [CH2]C + COC(=O)C[S] | 75.0 |
| phenyl | COC(=O)CSCc1ccccc1 | COC(=O)C[S] + [CH2]c1ccccc1 | 65.2 |
| methoxy | COCSCC(=O)OC | [CH2]OC + COC(=O)C[S] | 73.3 |
| amino | COC(=O)CSCN | COC(=O)C[S] + [CH2]N | 70.6 |
| isopropyl | COC(=O)CSCC(C)C | COC(=O)C[S] + [CH2]C(C)C | 76.0 |
| hydroxymethyl | COC(=O)CSCCO | COC(=O)C[S] + [CH2]CO | 77.9 |
| vinyl | C=CCSCC(=O)OC | [CH2]C=C + COC(=O)C[S] | 62.6 |
| benzyl | COC(=O)CSCCc1ccccc1 | COC(=O)C[S] + [CH2]Cc1ccccc1 | 76.0 |
| nitro | COC(=O)CSC[N+](=O)[O-] | COC(=O)C[S] + [CH2][N+](=O)[O-] | 73.9 |
| acetyl | COC(=O)CSCC(C)=O | COC(=O)C[S] + [CH2]C(C)=O | 69.7 |
| formyl | COC(=O)CSCC=O | COC(=O)C[S] + [CH2]C=O | 68.2 |
| carboxy | COC(=O)CSCC(=O)O | COC(=O)C[S] + [CH2]C(=O)O | 70.3 |
| methylsulfonyl | COC(=O)CSCS(C)(=O)=O | COC(=O)C[S] + [CH2]S(C)(=O)=O | 78.9 |
| fluoro | COC(=O)CSCF | COC(=O)C[S] + [CH2]F | 76.7 |
| trifluoromethyl | COC(=O)CSCC(F)(F)F | COC(=O)C[S] + [CH2]C(F)(F)F | 75.9 |
| methoxycarbonyl | COC(=O)CSCC(=O)OC | [CH2]C(=O)OC + COC(=O)C[S] | 70.5 |
| ethynyl | C#CCSCC(=O)OC | C#C[CH2] + COC(=O)C[S] | 63.1 |
| hydroxy | COC(=O)CSCO | COC(=O)C[S] + [CH2]O | 75.4 |
| H | COC(=O)CSC | COC(=O)C[S] + [CH3] | 75.2 |
| cyano | COC(=O)CSCC#N | COC(=O)C[S] + [CH2]C#N | 66.7 |
| cyclopropyl | COC(=O)CSCC1CC1 | COC(=O)C[S] + [CH2]C1CC1 | 72.7 |
| chloro | COC(=O)CSCCl | COC(=O)C[S] + [CH2]Cl | 72.8 |